Vibrations of CN(C(=O)N[C@]12C[C@@H](B(O)O)CS[C@H]1[C@H](S)CCCN2)C1CC1, C14H26BN3O3S2 (calculated, isolated molecules, harmonic)

Vibrational wavenumbers, cm⁻¹: 26, 30, 36, 52, 58, 87, 96, 104, 114, 132, 149, 159, 170, 192, 201, 209, 216, 232, 248, 258, 289, 307, 311, 338, 357, 372, 377, 402, 412, 423, 445, 482, 498, 502, 536, 545, 577, 582, 586, 613, 650, 668, 723, 746, 768, 779, 789, 803, 824, 832, 843, 854, 862, 884, 894, 918, 930, 942, 958, 970, 987, 992, 1013, 1033, 1036, 1047, 1062, 1074, 1088, 1090, 1113, 1118, 1122, 1134, 1138, 1149, 1159, 1176, 1184, 1198, 1207, 1209, 1225, 1231, 1254, 1269, 1281, 1293, 1302, 1311, 1317, 1330, 1341, 1358, 1371, 1372, 1376, 1397, 1404, 1404, 1409, 1423, 1449, 1462, 1467, 1480, 1483, 1498, 1501, 1506, 1508, 1515, 1524, 1544, 1705, 2702, 2984, 2990, 3016, 3020, 3031, 3041, 3044, 3054, 3076, 3078, 3082, 3095, 3096, 3108, 3115, 3116, 3150, 3157, 3177, 3240, 3252, 3532, 3576, 3847, 3868
Zero-point energy: 1085.3 kJ/mol
Entropy at 298.15 K (vibrations below 60 cm^-1 counted as 60): 678.7 J/(mol K)
Rotational constants (GHz): 0.264, 0.183, 0.148